## Interaction energies, calculated (gas phase, molecules kept rigid in the shapes that they have in contact, zero with the same shapes far apart, from a machine-learned potential, ±0.1 kcal/mol)

### phenol (Oc1ccccc1) and toluene (Cc1ccccc1), H···C

distance (Å): energy (kcal/mol)
- 1.94: -2.8
- 2.14: -5.5
- 2.34: -6.1
- 2.54: -5.7
- 2.74: -5.0
- 3.04: -3.9
- 3.34: -2.9
- 3.84: -1.8
- 4.34: -1.1
- 5.34: -0.5
- 6.34: -0.3
- 8.34: -0.1

### fluorobenzene (Fc1ccccc1) and toluene (Cc1ccccc1), C···C

- 2.93: -2.0
- 3.13: -3.8
- 3.33: -4.3
- 3.53: -4.0
- 3.73: -3.5
- 4.03: -2.7
- 4.33: -1.9
- 4.83: -1.1
- 5.33: -0.6
- 6.33: -0.3
- 7.33: -0.1
- 9.33: 0.0

### furan (c1ccoc1) and c1cnc[nH]1, C···N

- 2.98: -2.4
- 3.18: -4.2
- 3.38: -4.7
- 3.58: -4.4
- 3.78: -3.9
- 4.08: -3.1
- 4.38: -2.4
- 4.88: -1.6
- 5.38: -1.0
- 6.38: -0.5
- 7.38: -0.3
- 9.38: -0.1

### Br/C=C/[C@@H]1CO1 and pyridine (c1ccncc1), O···C

- 2.74: -1.9
- 2.94: -4.0
- 3.14: -4.4
- 3.34: -4.2
- 3.54: -3.7
- 3.84: -2.8
- 4.14: -2.1
- 4.64: -1.3
- 5.14: -0.8
- 6.14: -0.4
- 7.14: -0.2
- 9.14: -0.1

### N/N=C/Cl and hydrogen sulfide (S), N···S

- 3.08: -1.9
- 3.28: -3.8
- 3.48: -4.2
- 3.68: -4.0
- 3.88: -3.5
- 4.18: -2.7
- 4.48: -1.9
- 4.98: -1.1
- 5.48: -0.7
- 6.48: -0.3
- 7.48: -0.1
- 9.48: 0.0

### CN(C)C=N and 2-pyridone (O=c1cccc[nH]1), N···H

- 1.48: -6.9
- 1.68: -12.7
- 1.88: -14.0
- 2.08: -13.3
- 2.28: -11.8
- 2.58: -9.4
- 2.88: -7.2
- 3.38: -4.7
- 3.88: -3.1
- 4.88: -1.4
- 5.88: -0.8
- 7.88: -0.3